**Electron affinities of radicals (calculated, isolated molecules, 298.15 K, from a machine-learned potential, ±0.6 kcal/mol)**

{"radical": "[CH2]C(=O)OCC(=O)N(C)CN", "anion": "[CH2-]C(=O)OCC(=O)N(C)CN", "electron_affinity_kcal_per_mol": 52.4}
{"radical": "CC(=O)O[CH]C(=O)N(C)CN", "anion": "CC(=O)O[CH-]C(=O)N(C)CN", "electron_affinity_kcal_per_mol": 42.9}
{"radical": "CC(=O)OCC(=O)N(C)C[NH]", "anion": "CC(=O)OCC(=O)N(C)C[NH-]", "electron_affinity_kcal_per_mol": 39.2}
{"radical": "[CH2]C(=O)OCC(=O)N(C)COC(C)=O", "anion": "[CH2-]C(=O)OCC(=O)N(C)COC(C)=O", "electron_affinity_kcal_per_mol": 50.5}
{"radical": "CC(=O)O[CH]C(=O)N(C)COC(C)=O", "anion": "CC(=O)O[CH-]C(=O)N(C)COC(C)=O", "electron_affinity_kcal_per_mol": 46.1}
{"radical": "[CH2]C(=O)OCN(C)C(=O)COC(C)=O", "anion": "[CH2-]C(=O)OCN(C)C(=O)COC(C)=O", "electron_affinity_kcal_per_mol": 52.7}
{"radical": "[CH2]C(=O)OCC(=O)N(C)CS", "anion": "[CH2-]C(=O)OCC(=O)N(C)CS", "electron_affinity_kcal_per_mol": 53.9}
{"radical": "CC(=O)OCC(=O)N(C)C[S]", "anion": "CC(=O)OCC(=O)N(C)C[S-]", "electron_affinity_kcal_per_mol": 64.3}
{"radical": "[CH2]C(=O)OCC(=O)N(C)C[N+](=O)[O-]", "anion": "[CH2-]C(=O)OCC(=O)N(C)C[N+](=O)[O-]", "electron_affinity_kcal_per_mol": 56.3}
{"radical": "CC(=O)O[CH]C(=O)N(C)C[N+](=O)[O-]", "anion": "CC(=O)O[CH-]C(=O)N(C)C[N+](=O)[O-]", "electron_affinity_kcal_per_mol": 50.7}
{"radical": "[CH2]C(=O)OCC(=O)N(C)Cc1ccccc1", "anion": "[CH2-]C(=O)OCC(=O)N(C)Cc1ccccc1", "electron_affinity_kcal_per_mol": 50.9}
{"radical": "CC(=O)O[CH]C(=O)N(C)Cc1ccccc1", "anion": "CC(=O)O[CH-]C(=O)N(C)Cc1ccccc1", "electron_affinity_kcal_per_mol": 42.3}
{"radical": "[CH2]C(=O)OCN(C)C(=O)CC#N", "anion": "[CH2-]C(=O)OCN(C)C(=O)CC#N", "electron_affinity_kcal_per_mol": 58.9}
{"radical": "CC(=O)OCN(C)C(=O)[CH]C#N", "anion": "CC(=O)OCN(C)C(=O)[CH-]C#N", "electron_affinity_kcal_per_mol": 66.1}
{"radical": "[CH2]C(=O)OCN(C)C(=O)CC(C)C", "anion": "[CH2-]C(=O)OCN(C)C(=O)CC(C)C", "electron_affinity_kcal_per_mol": 51.3}
{"radical": "CC(=O)OCN(C)C(=O)[CH]C(C)C", "anion": "CC(=O)OCN(C)C(=O)[CH-]C(C)C", "electron_affinity_kcal_per_mol": 41.1}
{"radical": "CC(=O)OCN(C)C(=O)[CH]C(N)=O", "anion": "CC(=O)OCN(C)C(=O)[CH-]C(N)=O", "electron_affinity_kcal_per_mol": 64.9}
{"radical": "CC(=O)OCN(C)C(=O)CC([NH])=O", "anion": "CC(=O)OCN(C)C(=O)CC([NH-])=O", "electron_affinity_kcal_per_mol": 77.4}
{"radical": "[CH2]C(=O)OCN(C)C(=O)CC1CC1", "anion": "[CH2-]C(=O)OCN(C)C(=O)CC1CC1", "electron_affinity_kcal_per_mol": 53.6}
{"radical": "CC(=O)OCN(C)C(=O)[CH]C1CC1", "anion": "CC(=O)OCN(C)C(=O)[CH-]C1CC1", "electron_affinity_kcal_per_mol": 39.5}
{"radical": "[CH2]C(=O)OCN(C)C(=O)CC=O", "anion": "[CH2-]C(=O)OCN(C)C(=O)CC=O", "electron_affinity_kcal_per_mol": 57.7}
{"radical": "CC(=O)OCN(C)C(=O)[CH]C=O", "anion": "CC(=O)OCN(C)C(=O)[CH-]C=O", "electron_affinity_kcal_per_mol": 67.4}
{"radical": "[CH2]C(=O)OCN(C)C(=O)CCN", "anion": "[CH2-]C(=O)OCN(C)C(=O)CCN", "electron_affinity_kcal_per_mol": 50.4}
{"radical": "CC(=O)OCN(C)C(=O)[CH]CN", "anion": "CC(=O)OCN(C)C(=O)[CH-]CN", "electron_affinity_kcal_per_mol": 46.1}
{"radical": "CC(=O)OCN(C)C(=O)CC[NH]", "anion": "CC(=O)OCN(C)C(=O)CC[NH-]", "electron_affinity_kcal_per_mol": 31.8}
{"radical": "[CH2]C(=O)OCN(C)C(=O)CCc1ccccc1", "anion": "[CH2-]C(=O)OCN(C)C(=O)CCc1ccccc1", "electron_affinity_kcal_per_mol": 55.7}
{"radical": "CC(=O)OCN(C)C(=O)[CH]Cc1ccccc1", "anion": "CC(=O)OCN(C)C(=O)[CH-]Cc1ccccc1", "electron_affinity_kcal_per_mol": 47.1}